# Geometry and vibrations (calculated, gas phase, Å, at the energy minimum)

## CC(=O)NCC(=O)N(C)CO, C6H12N2O3

23
C6H12N2O3
H -0.877 -2.334 -1.843
H 2.264 0.224 1.115
C 1.221 0.289 0.814
C -0.326 2.070 0.278
H -0.101 -3.675 -0.980
O -1.914 -1.326 0.688
H -1.780 -0.366 0.732
H 0.396 3.910 -0.619
N 0.954 1.635 0.359
O -1.263 1.421 0.729
C 1.026 -0.694 -0.340
H -0.891 -3.009 1.040
C -0.689 -1.945 0.935
H 0.595 0.106 1.679
N 0.263 -1.802 -0.153
H 0.872 -2.575 -1.985
H -0.233 -1.596 1.859
H -1.118 3.261 -1.281
H 1.635 2.061 -0.245
H -1.120 4.032 0.299
C 0.023 -2.648 -1.315
O 1.600 -0.448 -1.391
C -0.536 3.409 -0.374

Frequencies (harmonic, cm-1): 26, 33, 54, 71, 81, 99, 170, 180, 256, 310, 330, 408, 446, 462, 500, 519, 587, 621, 649, 684, 722, 842, 876, 971, 1011, 1036, 1046, 1064, 1098, 1123, 1153, 1162, 1257, 1286, 1295, 1312, 1375, 1409, 1412, 1441, 1467, 1476, 1480, 1483, 1494, 1501, 1527, 1539, 1564, 1718, 1726, 3050, 3062, 3076, 3096, 3121, 3126, 3146, 3155, 3178, 3182, 3644, 3648
Zero-point energy: 5.259 eV
Entropy at 298.15 K (vibrations below 60 cm^-1 counted as 60): 469.9 J/(mol K)
Rotational constants (GHz): 1.662, 0.794, 0.638

## c1cc2ccc3ncnnc3c2cn1, C10H6N4

20
C10H6N4
C -1.341 1.168 -0.719
C 1.530 -1.218 -0.939
H 1.158 -0.720 -4.120
C -0.298 0.331 -1.251
N -0.951 0.616 2.848
H 2.168 -1.792 -0.281
H -0.267 -0.070 4.666
C -0.138 -0.110 3.594
N 1.748 -1.324 -2.238
C 0.954 -0.611 -3.063
C -0.736 0.521 1.527
H -0.664 0.763 -3.338
C -1.557 1.263 0.615
C -0.059 0.214 -2.629
N 1.072 -1.011 1.880
C 0.522 -0.408 -0.383
N 0.858 -0.915 3.171
C 0.293 -0.306 1.039
H -1.956 1.724 -1.414
H -2.336 1.884 1.032

Frequencies (harmonic, cm-1): 98, 112, 212, 234, 245, 394, 400, 421, 450, 511, 515, 550, 558, 633, 670, 737, 753, 753, 820, 846, 876, 876, 922, 967, 971, 998, 1005, 1023, 1053, 1081, 1133, 1154, 1199, 1236, 1245, 1297, 1312, 1325, 1392, 1428, 1447, 1478, 1516, 1523, 1560, 1598, 1640, 1667, 3182, 3186, 3199, 3201, 3209, 3212
Zero-point energy: 3.969 eV
Entropy at 298.15 K (vibrations below 60 cm^-1 counted as 60): 394.2 J/(mol K)
Rotational constants (GHz): 1.654, 0.583, 0.431

## C[C@@H]1C[C@@H](Br)C(=O)O1, C5H7BrO2

15
C5H7BrO2
Br 0.709 -2.128 -2.008
H 0.627 1.405 -0.577
O -1.279 -0.415 0.295
H 1.860 0.128 -0.531
O -2.393 -0.659 -1.638
H -0.470 0.257 2.735
C 0.792 0.326 -0.519
H 1.129 0.838 2.254
C 0.104 0.688 1.918
C -1.365 -0.501 -1.051
H 0.006 0.177 -2.591
H 0.487 -1.208 0.974
C 0.028 -0.340 -1.640
H -0.326 1.655 1.660
C 0.091 -0.223 0.719

Frequencies (harmonic, cm-1): 85, 125, 159, 237, 248, 316, 469, 490, 574, 626, 682, 756, 846, 902, 936, 973, 1026, 1075, 1124, 1158, 1202, 1221, 1245, 1272, 1327, 1377, 1402, 1430, 1483, 1494, 1508, 1852, 3044, 3048, 3064, 3128, 3140, 3142, 3174
Zero-point energy: 3.184 eV
Entropy at 298.15 K (vibrations below 60 cm^-1 counted as 60): 373.4 J/(mol K)
Rotational constants (GHz): 2.318, 0.985, 0.779

## C[C@@H]1C[C@H](Br)C(=O)O1, C5H7BrO2

15
C5H7BrO2
H 1.737 0.456 -1.497
C -0.240 0.073 -0.776
H -0.710 1.702 0.611
Br 0.139 -0.125 3.306
H 0.506 1.586 -2.087
C 0.709 0.543 -1.846
C -0.116 0.793 0.563
H -1.272 0.110 -1.135
H 0.594 -0.052 -2.749
C -0.130 -1.572 0.844
H 0.929 1.040 0.753
H -1.654 -0.309 1.634
O 0.027 -2.651 1.325
C -0.571 -0.282 1.527
O 0.051 -1.312 -0.473

Frequencies (harmonic, cm-1): 77, 119, 169, 231, 261, 319, 421, 462, 550, 618, 686, 766, 850, 915, 945, 978, 1032, 1100, 1140, 1149, 1196, 1218, 1226, 1306, 1326, 1374, 1403, 1430, 1493, 1498, 1507, 1862, 3043, 3049, 3069, 3099, 3130, 3140, 3143
Zero-point energy: 3.180 eV
Entropy at 298.15 K (vibrations below 60 cm^-1 counted as 60): 375.4 J/(mol K)
Rotational constants (GHz): 2.800, 0.840, 0.683

## COc1ccc(N(C)C)nc1, C8H12N2O

23
C8H12N2O
C 1.356 0.400 0.104
H 0.701 3.138 -2.584
H 1.967 2.171 -1.850
C 1.450 -0.555 1.089
H -1.673 -1.795 0.763
H 2.197 1.045 -0.095
H -1.272 2.290 -3.030
H -0.854 -3.732 1.709
C -1.332 1.713 -2.109
C -0.788 -1.196 0.602
H -0.292 -3.816 3.394
N -0.893 -0.265 -0.359
C 0.359 -1.385 1.353
C 0.946 2.525 -1.721
C 0.152 0.512 -0.627
N 0.018 1.417 -1.668
H 0.907 3.155 -0.825
H -1.462 -2.568 2.911
H 2.355 -0.673 1.669
O 0.517 -2.310 2.343
C -0.593 -3.148 2.594
H -1.868 0.790 -2.297
H -1.896 2.287 -1.365

Frequencies (harmonic, cm-1): 59, 80, 110, 149, 166, 207, 217, 274, 296, 365, 386, 438, 456, 514, 530, 543, 645, 707, 760, 829, 831, 908, 969, 981, 1027, 1084, 1086, 1131, 1153, 1169, 1184, 1206, 1214, 1259, 1284, 1316, 1352, 1392, 1432, 1445, 1477, 1482, 1493, 1504, 1506, 1512, 1518, 1530, 1552, 1614, 1666, 2984, 2993, 3018, 3084, 3089, 3102, 3137, 3155, 3166, 3194, 3200, 3228
Zero-point energy: 5.291 eV
Entropy at 298.15 K (vibrations below 60 cm^-1 counted as 60): 430.6 J/(mol K)
Rotational constants (GHz): 3.172, 0.600, 0.511

## C1CC[C@@H]2CCSC[C@@H]2CSC1, C10H18S2

30
C10H18S2
H -2.497 1.935 -0.096
S -1.046 -0.616 -3.348
H 0.176 -0.844 2.706
H 1.212 -1.013 -2.667
C -1.331 0.241 -0.718
C 1.760 -0.210 1.362
C 0.277 -1.567 -2.571
C -0.206 -0.673 -0.219
H 1.490 0.011 3.466
C 0.021 1.286 2.573
H 0.523 2.098 2.044
S -1.687 1.166 1.957
C 0.853 0.001 2.578
H -0.548 -1.046 0.748
H -0.166 1.300 -2.206
H -2.253 -0.346 -0.715
H -0.778 2.220 0.023
C 1.116 0.078 0.007
H 1.835 -0.172 -0.776
C -1.551 1.465 0.177
H -0.123 1.625 3.599
H 0.375 -2.477 -3.163
C -1.096 0.729 -2.145
H 2.125 -1.241 1.383
H 0.784 -2.514 -0.717
H -0.937 -2.505 -1.086
H 0.964 1.155 -0.080
C -0.028 -1.900 -1.118
H -1.906 1.386 -2.464
H 2.642 0.427 1.463

Frequencies (harmonic, cm-1): 94, 116, 130, 168, 201, 225, 254, 278, 294, 313, 362, 382, 400, 439, 486, 534, 605, 648, 691, 729, 739, 781, 796, 822, 830, 888, 899, 923, 956, 958, 975, 1008, 1062, 1067, 1072, 1095, 1123, 1139, 1146, 1163, 1188, 1219, 1228, 1240, 1260, 1266, 1288, 1294, 1318, 1323, 1342, 1352, 1365, 1378, 1385, 1392, 1402, 1429, 1460, 1462, 1470, 1476, 1482, 1491, 1503, 1511, 3016, 3021, 3026, 3034, 3037, 3038, 3044, 3046, 3049, 3058, 3062, 3071, 3080, 3087, 3090, 3095, 3098, 3107
Zero-point energy: 7.276 eV
Entropy at 298.15 K (vibrations below 60 cm^-1 counted as 60): 440.3 J/(mol K)
Rotational constants (GHz): 1.279, 0.486, 0.390